# Calculated tautomers (gas phase, 298.15 K, ±1 to 2 kJ/mol)

| tautomer A | tautomer B | ΔH (A to B) (kJ/mol) | ΔG (A to B) (kJ/mol) |
| --- | --- | --- | --- |
| NC(=S)Cc1ccc([N+](=O)[O-])cc1 | NC(S)=Cc1ccc([N+](=O)[O-])cc1 | 44 | 43 |
| NC(=S)Cc1ccc([N+](=O)[O-])cc1 | N=C(S)Cc1ccc([N+](=O)[O-])cc1 | 34 | 33 |
| NC(=S)Cc1ccccc1 | NC(S)=Cc1ccccc1 | 50 | 49 |
| NC(=S)Cc1ccccc1 | N=C(S)Cc1ccccc1 | 36 | 35 |
| NCC(=S)Br | NC=C(S)Br | -10 | -9 |
| NCC(=S)Br | N=CC(S)Br | -5 | -4 |